Electron affinities of radicals, calculated (isolated molecules, 298.15 K, ±1.9 kJ/mol)

radical: anion | electron affinity (kJ/mol)
[C]#CC1=NOCC1: [C-]#CC1=NOCC1 | 337
[C]#CCC1=NOCC1: [C-]#CCC1=NOCC1 | 318